## Conformers, computed (isolated molecules, atoms numbered as in the SMILES, hydrogens last, machine-learned potential, ±0.4 kJ/mol)

### N[C@@](O)(CC(=O)O)Cc1ccc(Cl)cc1

| conformer | shape | ΔE (kJ/mol) |
| --- | --- | --- |
| 1 | H16-N1-C2-O3 61°; N1-C2-O3-H18 65°; N1-C2-C4-C5 -63°; C2-C4-C5-O6 -15°; C4-C5-O7-H21 178°; hydrogen bond O3-H···O6 2.08 Å | 0.0 |
| 2 | H16-N1-C2-O3 -59°; N1-C2-O3-H18 175°; N1-C2-C4-C5 -178°; C2-C4-C5-O6 16°; C4-C5-O7-H21 -178°; hydrogen bond O3-H···O6 2.06 Å | 2.1 |
| 3 | H16-N1-C2-O3 -53°; N1-C2-O3-H18 170°; N1-C2-C4-C5 -176°; C2-C4-C5-O6 21°; C4-C5-O7-H21 -177°; hydrogen bond O3-H···O6 1.99 Å | 2.4 |
| 4 | H16-N1-C2-O3 51°; N1-C2-O3-H18 71°; N1-C2-C4-C5 -58°; C2-C4-C5-O6 -48°; C4-C5-O7-H21 179°; hydrogen bond O3-H···O6 1.95 Å | 7.6 |

### N[C@@](O)(CC(=O)O)Cc1ccc([N+](=O)[O-])cc1

| conformer | shape | ΔE (kJ/mol) |
| --- | --- | --- |
| 1 | H18-N1-C2-O3 59°; N1-C2-O3-H20 59°; N1-C2-C4-C5 -66°; C2-C4-C5-O6 -6°; C4-C5-O7-H23 179°; hydrogen bond O3-H···O6 2.13 Å | 0.0 |
| 2 | H18-N1-C2-O3 -56°; N1-C2-O3-H20 64°; N1-C2-C4-C5 -63°; C2-C4-C5-O6 -14°; C4-C5-O7-H23 178°; hydrogen bond O3-H···O6 2.08 Å | 1.4 |
| 3 | H18-N1-C2-O3 -54°; N1-C2-O3-H20 168°; N1-C2-C4-C5 -176°; C2-C4-C5-O6 22°; C4-C5-O7-H23 -177°; hydrogen bond O3-H···O6 1.98 Å | 3.9 |
| 4 | H18-N1-C2-O3 67°; N1-C2-O3-H20 42°; N1-C2-C4-C5 66°; C2-C4-C5-O6 -14°; C4-C5-O7-H23 178°; hydrogen bond N1-H···O6 2.27 Å | 7.9 |
| 5 | H18-N1-C2-O3 51°; N1-C2-O3-H20 70°; N1-C2-C4-C5 -57°; C2-C4-C5-O6 -50°; C4-C5-O7-H23 180°; hydrogen bond O3-H···O6 1.97 Å | 11.1 |

### N[C@@](O)(CC(=O)O)Cc1ccccc1

| conformer | shape | ΔE (kJ/mol) |
| --- | --- | --- |
| 1 | H15-N1-C2-O3 -47°; N1-C2-O3-H17 -172°; N1-C2-C4-C5 64°; C2-C4-C5-O6 138°; C4-C5-O7-H20 7°; hydrogen bond O7-H···N1 1.82 Å | 0.0 |
| 2 | H15-N1-C2-O3 -50°; N1-C2-O3-H17 157°; N1-C2-C4-C5 -167°; C2-C4-C5-O6 35°; C4-C5-O7-H20 -178°; hydrogen bond O3-H···O6 1.90 Å | 3.6 |
| 3 | H15-N1-C2-O3 62°; N1-C2-O3-H17 -60°; N1-C2-C4-C5 -67°; C2-C4-C5-O6 49°; C4-C5-O7-H20 -179°; hydrogen bond N1-H···O6 2.16 Å | 5.4 |
| 4 | H15-N1-C2-O3 72°; N1-C2-O3-H17 32°; N1-C2-C4-C5 63°; C2-C4-C5-O6 -18°; C4-C5-O7-H20 177°; hydrogen bond N1-H···O6 2.18 Å | 6.5 |
| 5 | H15-N1-C2-O3 -175°; N1-C2-O3-H17 42°; N1-C2-C4-C5 66°; C2-C4-C5-O6 -14°; C4-C5-O7-H20 178°; hydrogen bond N1-H···O6 2.25 Å | 6.8 |

### N[C@@](O)(CC(=O)O)Cc1ccco1

| conformer | shape | ΔE (kJ/mol) |
| --- | --- | --- |
| 1 | H14-N1-C2-O3 60°; N1-C2-O3-H16 65°; N1-C2-C4-C5 -64°; C2-C4-C5-O6 -14°; C4-C5-O7-H19 178°; hydrogen bond O3-H···O6 2.09 Å | 0.0 |
| 2 | H14-N1-C2-O3 -59°; N1-C2-O3-H16 174°; N1-C2-C4-C5 -178°; C2-C4-C5-O6 18°; C4-C5-O7-H19 -178°; hydrogen bond O3-H···O6 2.03 Å | 0.9 |
| 3 | H14-N1-C2-O3 -59°; N1-C2-O3-H16 -158°; N1-C2-C4-C5 54°; C2-C4-C5-O6 69°; C4-C5-O7-H19 178° | 4.3 |
| 4 | H14-N1-C2-O3 64°; N1-C2-O3-H16 -73°; N1-C2-C4-C5 -67°; C2-C4-C5-O6 43°; C4-C5-O7-H19 -178°; hydrogen bond N1-H···O6 2.17 Å | 4.5 |
| 5 | H14-N1-C2-O3 -68°; N1-C2-O3-H16 -162°; N1-C2-C4-C5 -69°; C2-C4-C5-O6 61°; C4-C5-O7-H19 179°; hydrogen bond N1-H···O6 2.17 Å | 5.9 |

### N[C@@](O)(CC(=O)O)Cc1cccs1

| conformer | shape | ΔE (kJ/mol) |
| --- | --- | --- |
| 1 | H14-N1-C2-O3 70°; N1-C2-O3-H16 -172°; N1-C2-C4-C5 65°; C2-C4-C5-O6 136°; C4-C5-O7-H19 7°; hydrogen bond O7-H···N1 1.83 Å | 0.0 |
| 2 | H14-N1-C2-O3 -52°; N1-C2-O3-H16 171°; N1-C2-C4-C5 -176°; C2-C4-C5-O6 19°; C4-C5-O7-H19 -177°; hydrogen bond O3-H···O6 2.00 Å | 3.3 |
| 3 | H14-N1-C2-O3 64°; N1-C2-O3-H16 161°; N1-C2-C4-C5 -165°; C2-C4-C5-O6 26°; C4-C5-O7-H19 -178°; hydrogen bond O3-H···O6 1.90 Å | 4.3 |
| 4 | H14-N1-C2-O3 -180°; N1-C2-O3-H16 -44°; N1-C2-C4-C5 62°; C2-C4-C5-O6 -7°; C4-C5-O7-H19 180° | 7.5 |
| 5 | H14-N1-C2-O3 72°; N1-C2-O3-H16 171°; N1-C2-C4-C5 63°; C2-C4-C5-O6 141°; C4-C5-O7-H19 5°; hydrogen bond O7-H···N1 1.81 Å | 10.0 |

### N[C@@](O)(CC(=O)O)[N+](=O)[O-]

| conformer | shape | ΔE (kJ/mol) |
| --- | --- | --- |
| 1 | H11-N1-C2-O3 44°; N1-C2-O3-H13 179°; N1-C2-C4-C5 -178°; C2-C4-C5-O6 17°; C4-C5-O7-H16 -178°; hydrogen bond O3-H···O6 1.99 Å | 0.0 |
| 2 | H11-N1-C2-O3 64°; N1-C2-O3-H13 -61°; N1-C2-C4-C5 57°; C2-C4-C5-O6 -29°; C4-C5-O7-H16 178°; hydrogen bond N1-H···O6 2.07 Å | 1.2 |
| 3 | H11-N1-C2-O3 169°; N1-C2-O3-H13 -43°; N1-C2-C4-C5 -61°; C2-C4-C5-O6 32°; C4-C5-O7-H16 -178°; hydrogen bond N1-H···O6 2.18 Å | 7.1 |
| 4 | H11-N1-C2-O3 54°; N1-C2-O3-H13 -150°; N1-C2-C4-C5 65°; C2-C4-C5-O6 116°; C4-C5-O7-H16 178°; hydrogen bond O3-H···O9 1.99 Å | 9.0 |
| 5 | H11-N1-C2-O3 -168°; N1-C2-O3-H13 -82°; N1-C2-C4-C5 174°; C2-C4-C5-O6 -22°; C4-C5-O7-H16 178°; hydrogen bond O3-H···O9 2.04 Å | 14.6 |